A distorted molecule, calculated forces (kJ/mol/Å, ±0.9) and positions (Å). Atoms in the order of the SMILES, hydrogens last

## CC(C)(C)BCCO

Energy above the relaxed shape: 91.8 kJ/mol

atom Fx Fy Fz x y z
C1 30.4 -28.5 -72.0 0.428 0.106 -1.794
C2 74.1 -45.7 -232.1 0.866 -0.371 -0.412
C3 -1.9 9.2 14.1 2.356 -0.045 -0.208
C4 -14.3 6.6 15.9 0.683 -1.891 -0.318
B5 130.4 -242.0 626.9 0.045 0.386 0.558
C6 -143.4 180.5 -118.7 -0.941 1.484 0.676
C7 9.2 -27.8 5.2 -2.240 0.962 1.266
O8 -5.1 8.0 -4.6 -2.479 -0.290 0.614
H9 1.0 2.5 -0.3 0.586 1.178 -1.917
H10 -4.7 4.6 -9.5 0.999 -0.404 -2.575
H11 0.5 -0.6 0.1 -0.630 -0.099 -1.964
H12 -7.6 2.4 -1.6 2.711 -0.387 0.765
H13 -7.9 0.3 -1.7 2.949 -0.544 -0.979
H14 1.9 -0.1 0.2 2.551 1.026 -0.284
H15 -3.2 5.7 1.2 1.028 -2.272 0.644
H16 -0.8 10.1 0.8 1.258 -2.385 -1.106
H17 2.0 -0.6 1.3 -0.365 -2.169 -0.438
H18 -44.5 80.0 -207.9 0.319 -0.119 1.879
H19 18.4 -18.2 -5.9 -0.604 2.335 1.276
H20 -49.0 52.2 -6.2 -1.114 1.834 -0.341
H21 6.0 -1.2 -3.3 -2.128 0.808 2.342
H22 7.1 4.1 -2.3 -3.075 1.645 1.093
H23 1.5 -1.5 0.3 -3.250 -0.704 1.005

Bond to hydrogen, length, relaxed length, force on H away from its neighbour:
C1–H9 1.091 1.091 2.6
C1–H10 1.094 1.094 2.2
C1–H11 1.091 1.091 -0.4
C3–H12 1.091 1.091 -4.7
C3–H13 1.093 1.093 -3.2
C3–H14 1.091 1.091 0.2
C4–H15 1.091 1.091 -1.9
C4–H16 1.093 1.093 -5.6
C4–H17 1.091 1.091 -1.9
B5–H18 1.441 1.201 -227.2
C6–H19 1.094 1.094 -11.7
C6–H20 1.089 1.089 30.3
C7–H21 1.093 1.093 -2.5
C7–H22 1.093 1.093 -2.5
O8–H23 0.958 0.958 -0.4